Heats of reaction, calculated (gas phase, 298.15 K, machine-learned potential, ±3 kJ/mol)

{"reaction": "C#CC1CC=CC(=O)C1 + CN -> C#CC1CC=CC(=NC)C1 + O", "type": "imine formation with methylamine", "heat_of_reaction_kj_per_mol": -6.7, "gibbs_energy_of_reaction_kj_per_mol": -2.0, "log10_k": 0.4}
{"reaction": "C#CC1CC=CC(=O)C1 + [H][H] -> C=CC1CC=CC(=O)C1", "type": "hydrogenation of the C#C bond to C=C", "heat_of_reaction_kj_per_mol": -170.9, "gibbs_energy_of_reaction_kj_per_mol": -134.2, "log10_k": 23.5}
{"reaction": "C#CC1CC=CC(=O)C1 + O -> C#CC1CC=CC(O)(O)C1", "type": "hydration of the carbonyl group", "heat_of_reaction_kj_per_mol": -10.3, "gibbs_energy_of_reaction_kj_per_mol": 38.3, "log10_k": -6.7}
{"reaction": "C#CC1CC=CC(=O)C1 + O -> C#CC1CC(=O)CC(O)C1", "type": "addition of water to the C=C bond", "heat_of_reaction_kj_per_mol": -31.6, "gibbs_energy_of_reaction_kj_per_mol": 15.9, "log10_k": -2.8}
{"reaction": "C#CC1CC=CC(=O)C1 + Br -> C#CC1CC(=O)CC(Br)C1", "type": "addition of hydrogen bromide to the C=C bond", "heat_of_reaction_kj_per_mol": -56.4, "gibbs_energy_of_reaction_kj_per_mol": -11.0, "log10_k": 1.9}
{"reaction": "C#CC1CC=CC(=O)C1 + C -> C#C + CC1CC=CC(=O)C1", "type": "exchange of groups with methane", "heat_of_reaction_kj_per_mol": 23.3, "gibbs_energy_of_reaction_kj_per_mol": 24.0, "log10_k": -4.2}
{"reaction": "C#CC1CC=CC(=O)C1 + Br -> C#CC1CCC(Br)C(=O)C1", "type": "addition of hydrogen bromide to the C=C bond", "heat_of_reaction_kj_per_mol": -44.6, "gibbs_energy_of_reaction_kj_per_mol": 1.1, "log10_k": -0.2}
{"reaction": "C#CC1CC=CC(=O)C1 + BrBr -> C#CC1CC(=O)C(Br)C(Br)C1", "type": "addition of bromine to the C=C bond", "heat_of_reaction_kj_per_mol": -100.0, "gibbs_energy_of_reaction_kj_per_mol": -51.3, "log10_k": 9.0}
{"reaction": "CC1CC=CC(=O)C1 + [H][H] -> CC1CC=CC(O)C1", "type": "hydrogenation of the C=O bond", "heat_of_reaction_kj_per_mol": -45.0, "gibbs_energy_of_reaction_kj_per_mol": -8.4, "log10_k": 1.5}
{"reaction": "CC1CC=CC(=O)C1 + C#N -> CC1CC=CC(O)(C#N)C1", "type": "addition of hydrogen cyanide to the carbonyl group", "heat_of_reaction_kj_per_mol": -29.8, "gibbs_energy_of_reaction_kj_per_mol": 16.4, "log10_k": -2.9}
{"reaction": "CC1CC=CC(=O)C1 + Br -> CC1CCC(Br)C(=O)C1", "type": "addition of hydrogen bromide to the C=C bond", "heat_of_reaction_kj_per_mol": -52.2, "gibbs_energy_of_reaction_kj_per_mol": -6.4, "log10_k": 1.1}
{"reaction": "CC1CC=CC(=O)C1 + CN -> CN=C1C=CCC(C)C1 + O", "type": "imine formation with methylamine", "heat_of_reaction_kj_per_mol": -4.5, "gibbs_energy_of_reaction_kj_per_mol": 0.2, "log10_k": -0.0}
{"reaction": "CC1CC=CC(=O)C1 + CO -> COC1(O)C=CCC(C)C1", "type": "addition of methanol to the carbonyl group", "heat_of_reaction_kj_per_mol": -22.3, "gibbs_energy_of_reaction_kj_per_mol": 32.6, "log10_k": -5.7}
{"reaction": "CC1CC=CC(=O)C1 + O -> CC1CC(=O)CC(O)C1", "type": "addition of water to the C=C bond", "heat_of_reaction_kj_per_mol": -30.4, "gibbs_energy_of_reaction_kj_per_mol": 17.1, "log10_k": -3.0}
{"reaction": "CC1CC=CC(=O)C1 + O -> CC1CC=CC(O)(O)C1", "type": "hydration of the carbonyl group", "heat_of_reaction_kj_per_mol": -7.5, "gibbs_energy_of_reaction_kj_per_mol": 41.1, "log10_k": -7.2}
{"reaction": "CC1CC=CC(=O)C1 + ClCl -> CC1(Cl)CC=CC(=O)C1 + Cl", "type": "chlorination of a saturated carbon", "heat_of_reaction_kj_per_mol": -133.2, "gibbs_energy_of_reaction_kj_per_mol": -129.4, "log10_k": 22.7}